## Interaction energies, calculated (isolated molecules, molecules kept rigid in the shapes that they have in contact, zero with the same shapes far apart, ±0.4 kJ/mol)

### CSC1CC1 and CNC, S···H

distance (Å): energy (kJ/mol)
2.24: -8
2.44: -17
2.64: -19
2.84: -18
3.04: -16
3.34: -12
3.64: -9
4.14: -5
4.64: -3
5.64: -1
6.64: -1
8.64: 0

### c1cc[nH]c1 and CF, N···F

2.55: -5
2.75: -15
2.95: -18
3.15: -17
3.35: -14
3.65: -11
3.95: -8
4.45: -5
4.95: -3
5.95: -1
6.95: -1
8.95: 0